## Conformers, computed (gas phase, atoms numbered as in the SMILES, hydrogens last, machine-learned potential, ±0.1 kcal/mol)

### CC(=O)[C@H]1CCC[C@@H](N)N1

conformer: shape | relative energy (kcal/mol)
1: C1-C2-C4-C5 89°; C7-C8-N9-H22 174°; C2 on C4 equatorial; N9 on C8 equatorial | 0.00
2: C1-C2-C4-C5 124°; C7-C8-N9-H22 -56°; C2 on C4 equatorial; N9 on C8 equatorial | 0.90
3: C1-C2-C4-C5 -106°; C7-C8-N9-H22 -57°; C2 on C4 equatorial; N9 on C8 equatorial | 1.06
4: C1-C2-C4-C5 170°; C7-C8-N9-H22 49°; C2 on C4 equatorial; N9 on C8 equatorial | 4.29
5: C1-C2-C4-C5 58°; C7-C8-N9-H22 175°; hydrogen bond N10-H···O3 2.20 Å | 4.88

### CC(=O)[C@H]1CCC[C@@H](O)N1

1: C1-C2-C4-C5 42°; C7-C8-O9-H22 67°; C2 on C4 equatorial; O9 on C8 equatorial | 0.00
2: C1-C2-C4-C5 -60°; C7-C8-O9-H22 66°; C2 on C4 equatorial; O9 on C8 equatorial | 0.95
3: C1-C2-C4-C5 -162°; C7-C8-O9-H22 64°; C2 on C4 equatorial; O9 on C8 equatorial | 1.12
4: C1-C2-C4-C5 59°; C7-C8-O9-H22 162°; hydrogen bond O9-H···O3 2.24 Å | 1.40
5: C1-C2-C4-C5 15°; C7-C8-O9-H22 -60°; C2 on C4 axial; O9 on C8 axial | 3.33

### CC(=O)[C@H]1CCCCN1

1: C1-C2-C4-C5 42°; C2 on C4 equatorial | 0.00
2: C1-C2-C4-C5 -56°; C2 on C4 equatorial | 1.07
3: C1-C2-C4-C5 -170°; C2 on C4 axial | 1.08
4: C1-C2-C4-C5 143°; C2 on C4 equatorial | 1.27
5: C1-C2-C4-C5 -109°; C2 on C4 equatorial | 1.89

### CC(=O)N[C@H]1CCC[C@H](Br)N1

1: C1-C2-N4-C5 -172°; C2-N4-C5-C6 87°; N4 on C5 equatorial; Br10 on C9 axial | 0.00
2: C1-C2-N4-C5 -10°; C2-N4-C5-C6 148°; N4 on C5 equatorial; Br10 on C9 axial | 0.98
3: C1-C2-N4-C5 -177°; C2-N4-C5-C6 -56°; N4 on C5 equatorial; Br10 on C9 axial | 2.71
4: C1-C2-N4-C5 -6°; C2-N4-C5-C6 -57°; N4 on C5 equatorial; Br10 on C9 axial | 3.83
5: C1-C2-N4-C5 -174°; C2-N4-C5-C6 -72°; N4 on C5 equatorial; Br10 on C9 axial; hydrogen bond N11-H···O3 2.16 Å | 5.47

### CC(=O)N[C@H]1CCC[C@H](C#N)N1

1: C1-C2-N4-C5 -173°; C2-N4-C5-C6 84°; N4 on C5 equatorial; C10 on C9 axial | 0.00
2: C1-C2-N4-C5 -173°; C2-N4-C5-C6 -71°; N4 on C5 equatorial; C10 on C9 axial; hydrogen bond N12-H···O3 2.19 Å | 1.11
3: C1-C2-N4-C5 180°; C2-N4-C5-C6 81°; N4 on C5 axial; C10 on C9 equatorial | 2.88
4: C1-C2-N4-C5 168°; C2-N4-C5-C6 71°; N4 on C5 axial; C10 on C9 equatorial | 3.20
5: C1-C2-N4-C5 169°; C2-N4-C5-C6 70°; N4 on C5 equatorial; C10 on C9 axial | 3.26

### CC(=O)N[C@H]1CCC[C@H](C(C)(C)C)N1

1: C1-C2-N4-C5 177°; C2-N4-C5-C6 177°; C8-C9-C10-C11 -61°; N4 on C5 axial; C10 on C9 equatorial; hydrogen bond N14-H···O3 2.30 Å | 0.00
2: C1-C2-N4-C5 176°; C2-N4-C5-C6 177°; C8-C9-C10-C11 -179°; N4 on C5 axial; C10 on C9 equatorial; hydrogen bond N14-H···O3 2.29 Å | 0.02
3: C1-C2-N4-C5 -179°; C2-N4-C5-C6 174°; C8-C9-C10-C11 -61°; N4 on C5 axial; C10 on C9 equatorial | 0.02
4: C1-C2-N4-C5 179°; C2-N4-C5-C6 84°; C8-C9-C10-C11 -60°; N4 on C5 axial; C10 on C9 equatorial | 2.68
5: C1-C2-N4-C5 170°; C2-N4-C5-C6 74°; C8-C9-C10-C11 -69°; N4 on C5 axial; C10 on C9 equatorial | 3.76